Tautomeric equilibria, computed (gas phase, 298.15 K, machine-learned potential, ±0.03 eV)

tautomer A: tautomer B, ΔH (A to B) (eV), ΔG (A to B) (eV)
CC(=O)OCNC(=O)Cc1ccccc1: CC(=O)OCNC(O)=Cc1ccccc1, 0.888, 0.880
CC(=O)OCNC(=O)Cc1ccccc1: C=C(O)OCNC(O)=Cc1ccccc1, 2.106, 2.109
CC(=O)OCNC(=O)Cc1ccccc1: C=C(O)OCN=C(O)Cc1ccccc1, 1.806, 1.832
CC(=O)OCNC(=O)Cc1ccccc1: CC(=O)OCN=C(O)Cc1ccccc1, 0.669, 0.664
CC(C)(C)CC(=O)NCBr: CC(C)(C)CC(O)=NCBr, 0.603, 0.621
CC(C)(C)CC(=O)NCBr: CC(C)(C)C=C(O)NCBr, 1.070, 1.061
CC(C)(C)CC(=O)NCC#N: CC(C)(C)CC(O)=NCC#N, 0.548, 0.572
CC(C)(C)CC(=O)NCC#N: CC(C)(C)C=C(O)NCC#N, 1.134, 1.130
CC(C)(C)CC(=O)NCCc1ccccc1: CC(C)(C)C=C(O)NCCc1ccccc1, 1.219, 1.218
CC(C)(C)CC(=O)NCCc1ccccc1: CC(C)(C)CC(O)=NCCc1ccccc1, 0.575, 0.610